## Computed conformers of CC(=O)N[C@@H]1CCCCO1 (gas phase, atoms numbered as in the SMILES, hydrogens last, ±0.4 kJ/mol)

conformer: shape | relative energy (kJ/mol)
1: C1-C2-N4-C5 -176°; C2-N4-C5-C6 -82°; N4 on C5 equatorial | 0.0
2: C1-C2-N4-C5 18°; C2-N4-C5-C6 -168°; N4 on C5 equatorial | 1.0
3: C1-C2-N4-C5 12°; C2-N4-C5-C6 -169°; N4 on C5 axial | 4.2
4: C1-C2-N4-C5 -168°; C2-N4-C5-C6 -74°; N4 on C5 axial | 8.0
5: C1-C2-N4-C5 166°; C2-N4-C5-C6 54°; N4 on C5 equatorial | 11.4